**Calculated geometry and vibrations (gas phase, Å, at the energy minimum)**

C=CCC/N=C(/CC(F)(F)F)OC, C8H12F3NO

25
C=CCC/N=C(/CC(F)(F)F)OC
H -1.7151 -2.5966 -0.0479
C -0.2625 2.8831 -1.3997
H -1.3164 -0.3021 1.9291
C -0.3428 0.6710 -0.1968
H -2.8373 -0.7188 1.1275
C -1.2943 -2.1910 0.8730
C 0.1949 -2.3238 0.8547
O 0.4515 0.8085 0.8995
N -1.4180 0.0063 -0.1753
H -1.7030 -2.7631 1.7090
C -1.7534 -0.7365 1.0287
F -1.5458 3.1337 -1.1505
F 0.0422 3.4643 -2.5674
C 0.0281 1.4026 -1.4607
H 0.4227 -2.9366 -1.1475
H 2.0954 1.9241 0.2560
F 0.4544 3.5075 -0.4537
C 1.8539 0.9637 0.7061
H 1.9834 -2.7701 -0.1701
H 2.2916 0.9157 1.6977
H 2.2487 0.1477 0.1005
C 0.9060 -2.6911 -0.2108
H -0.5761 0.9905 -2.2625
H 1.0799 1.2884 -1.7152
H 0.7120 -2.0774 1.7765

Harmonic vibrations (cm^-1): 34, 46, 55, 76, 106, 118, 141, 167, 201, 238, 269, 315, 325, 397, 422, 436, 484, 533, 543, 614, 642, 672, 737, 816, 856, 868, 895, 932, 949, 998, 1016, 1032, 1062, 1109, 1131, 1174, 1179, 1181, 1209, 1259, 1270, 1273, 1300, 1322, 1333, 1355, 1380, 1394, 1455, 1473, 1483, 1486, 1512, 1517, 1522, 1692, 1737, 3038, 3042, 3050, 3091, 3098, 3106, 3127, 3137, 3148, 3159, 3165, 3230
Zero-point energy: 521 kJ/mol
Entropy at 298.15 K (vibrations below 60 cm^-1 counted as 60): 495.1 J/(mol K)
Rotational constants (GHz): 1.470, 0.434, 0.400

C=CCC/N=C(\CC(F)(F)F)OC, C8H12F3NO

25
C=CCC/N=C(\CC(F)(F)F)OC
H -0.8579 -0.4116 2.2438
H -1.4199 2.5078 -0.5269
H 2.0078 0.9663 -1.4154
H 1.0984 1.5757 -0.0454
H 1.2986 -2.9758 -0.5694
H -0.1151 0.8078 -2.7377
H 0.3436 2.4507 -2.2825
F 0.7730 0.9031 3.7190
N 0.7389 -0.4486 -0.6345
F 1.5423 -1.0107 3.0983
H -0.0289 -3.9765 0.0916
O -0.0254 -2.0818 0.7529
H -3.3419 1.0814 -0.9178
C -1.3459 1.6868 -1.2344
H -0.3346 1.0547 1.4080
C 0.2452 -3.0034 -0.3009
C 1.1221 0.1730 2.6520
C -2.4087 0.9086 -1.4343
C 0.2751 -0.7947 0.4881
C 1.0322 0.9383 -0.9312
C -0.0395 0.0507 1.6978
F 2.1741 0.7800 2.0874
H -0.3464 -2.7589 -1.1802
C -0.0182 1.4954 -1.8970
H -2.3688 0.0819 -2.1315

Harmonic vibrations (cm^-1): 29, 40, 53, 69, 93, 104, 149, 189, 212, 244, 269, 313, 333, 406, 424, 469, 475, 533, 543, 568, 649, 665, 726, 837, 863, 873, 907, 939, 945, 1000, 1020, 1033, 1053, 1103, 1143, 1166, 1181, 1186, 1228, 1254, 1267, 1278, 1310, 1322, 1338, 1358, 1384, 1394, 1455, 1471, 1480, 1486, 1490, 1508, 1529, 1693, 1745, 3031, 3042, 3057, 3087, 3097, 3105, 3131, 3135, 3145, 3165, 3171, 3235
Zero-point energy: 522 kJ/mol
Entropy at 298.15 K (vibrations below 60 cm^-1 counted as 60): 496.0 J/(mol K)
Rotational constants (GHz): 1.001, 0.530, 0.435

COC(C#N)(CCl)OC, C5H8ClNO2

17
COC(C#N)(CCl)OC
C 0.8147 -0.0706 -1.5832
O -0.4583 -1.0660 0.2752
C -1.6961 -0.9299 -0.4160
H -2.0552 0.0984 -0.3813
Cl 1.1714 -1.6670 -2.2520
H -0.0456 0.3423 -2.0997
C 1.7300 -0.5480 0.6641
H 0.8358 1.2720 2.1920
O 0.1584 1.1760 0.2296
H -0.8525 0.7420 1.9952
C -0.0802 1.4094 1.6171
H -2.3943 -1.5774 0.1030
C 0.5109 -0.1363 -0.0857
H -1.6027 -1.2606 -1.4506
H 1.6745 0.5713 -1.7412
H -0.4094 2.4399 1.6909
N 2.6988 -0.7956 1.2425

Harmonic vibrations (cm^-1): 89, 92, 120, 132, 155, 176, 195, 244, 304, 318, 386, 445, 509, 566, 671, 732, 816, 876, 1011, 1044, 1121, 1126, 1177, 1187, 1190, 1227, 1253, 1292, 1311, 1471, 1478, 1487, 1502, 1508, 1520, 1526, 2297, 3038, 3043, 3111, 3114, 3120, 3163, 3168, 3179
Zero-point energy: 344 kJ/mol
Entropy at 298.15 K (vibrations below 60 cm^-1 counted as 60): 418.5 J/(mol K)
Rotational constants (GHz): 1.831, 1.143, 0.885

CN1CO[C@H](C#N)[C@](CO)(C(=O)O)[C@@H]2C[C@H](F)C[C@@H]21, C12H17FN2O4

36
CN1CO[C@H](C#N)[C@](CO)(C(=O)O)[C@@H]2C[C@H](F)C[C@@H]21
N -3.3014 -2.3930 -2.1098
C 0.3415 2.0889 -0.4622
N 0.9808 -1.2044 1.0437
H 0.7614 1.8805 -1.4496
H -1.4722 1.6586 -2.1695
H 1.1189 -1.3384 -0.6619
H -0.8871 -1.3574 2.0288
H 0.4593 0.5001 2.1329
H 1.9757 -1.3549 2.9248
H -2.3716 -0.8240 0.4194
C -0.3082 0.8224 0.1364
C -1.7198 -1.2489 -0.3516
C -1.9738 0.8107 -1.7070
H 0.0271 -2.8757 1.8313
C 0.0697 -0.5156 -2.0483
H 2.1847 -2.7256 1.8122
O -0.9376 -2.2881 0.1941
C 2.0525 1.0361 0.8084
C 0.7820 0.2449 1.1119
C 2.1017 -1.6437 1.8745
H -3.7172 1.5310 -1.2200
H -0.3615 2.9122 -0.5585
H 3.0265 -1.2113 1.5049
H -2.4367 0.2278 -2.5002
C -0.2367 -1.9353 1.3565
C 1.5001 2.4009 0.4611
C -2.5924 -1.9012 -1.3415
H 2.7567 1.0620 1.6363
O -0.0988 -0.2434 -3.2093
O 1.1419 -1.1828 -1.6428
O -2.9367 1.2396 -0.7475
H 1.1716 2.9319 1.3571
H 2.5493 0.6292 -0.0755
H -1.1561 1.1268 0.7498
F 2.4461 3.1999 -0.1540
C -0.9394 -0.0598 -0.9749

Harmonic vibrations (cm^-1): 40, 77, 79, 99, 111, 120, 133, 164, 194, 207, 218, 229, 248, 256, 291, 305, 332, 354, 376, 393, 399, 418, 466, 477, 502, 535, 541, 570, 602, 616, 620, 683, 749, 806, 841, 901, 931, 939, 956, 972, 1000, 1016, 1023, 1036, 1056, 1072, 1081, 1100, 1118, 1120, 1139, 1148, 1160, 1168, 1180, 1194, 1243, 1259, 1264, 1275, 1280, 1287, 1294, 1311, 1333, 1342, 1350, 1359, 1377, 1385, 1400, 1411, 1415, 1432, 1444, 1469, 1495, 1495, 1507, 1509, 1515, 1524, 1536, 1806, 2302, 2941, 2966, 2991, 3024, 3044, 3050, 3059, 3076, 3079, 3111, 3126, 3128, 3131, 3132, 3148, 3156, 3865
Zero-point energy: 778 kJ/mol
Entropy at 298.15 K (vibrations below 60 cm^-1 counted as 60): 553.5 J/(mol K)
Rotational constants (GHz): 0.544, 0.347, 0.276